## Computed enthalpies of isomers (isolated molecules, 298.15 K)

### C5H9N3 (±1.5 kJ/mol)

{"isomer": "CC(C)n1cncn1", "relative_enthalpy_kj_per_mol": 0}
{"isomer": "C[C@H](N=[N+]=[N-])C1CC1", "relative_enthalpy_kj_per_mol": 225}

### C17H24N2O (±4 kJ/mol)

{"isomer": "O=C(Nc1ccccc1)N[C@H]1CC[C@@H]2CCCC[C@H]2C1", "relative_enthalpy_kj_per_mol": 0}
{"isomer": "CN(c1ccccc1)[C@H]1C[C@H]1[C@H](O)[C@@H]1CN[C@H]2CC[C@@H]12", "relative_enthalpy_kj_per_mol": 344}
{"isomer": "Oc1ncccc1/C=N/[C@H]1CC[C@H]2CCCCC[C@H]2C1", "relative_enthalpy_kj_per_mol": 112}
{"isomer": "CO[C@H]1C[C@H]2CC[C@H]2[C@H]1N(C)C/C=C\\c1ccccn1", "relative_enthalpy_kj_per_mol": 367}
{"isomer": "c1cc2c(cc1N[C@H]1C[C@H]3CCCN[C@@H]3C1)OCCC2", "relative_enthalpy_kj_per_mol": 150}
{"isomer": "C[C@H](C1CCCCC1)[C@@]1(NC(=O)c2ccccc2)CN1", "relative_enthalpy_kj_per_mol": 160}
{"isomer": "c1cnc2c(n1)CCCC[C@H]2O[C@H]1C[C@@H]2CCC[C@@H]2C1", "relative_enthalpy_kj_per_mol": 157}
{"isomer": "C=Cn1cc2c(c1)[C@H](/C(=N\\C1CCCCC1)OCC)C2", "relative_enthalpy_kj_per_mol": 395}
{"isomer": "CO[C@H]1[C@@H]2CCC[C@H]2CCC[C@H]1/C=C/c1ncccn1", "relative_enthalpy_kj_per_mol": 229}
{"isomer": "O=C(Cc1ccccc1)[C@H]1N[C@@H]1CNC1CCCCC1", "relative_enthalpy_kj_per_mol": 227}
{"isomer": "O=C(Cc1cc[nH]c1)[C@]12CCN[C@H]1C[C@@H]1CCCC[C@@H]12", "relative_enthalpy_kj_per_mol": 142}
{"isomer": "CCc1cccc(C(=O)N[C@H]2C[C@H]3CCCN[C@H]3C2)c1", "relative_enthalpy_kj_per_mol": 62}